# Conformers, computed (isolated molecules, atoms numbered as in the SMILES, hydrogens last, from a machine-learned potential, ±0.4 kJ/mol)

## CC(=O)O[C@@](N)(C#N)CC1CCC1

{"conformer": "1", "shape": "C1-C2-O4-C5 -179°; C2-O4-C5-N6 -60°; O4-C5-N6-H17 -64°; O4-C5-C9-C10 -57°; C5-C9-C10-C11 179°; hydrogen bond N6-H···O3 2.25 Å", "energy_above_the_lowest_kj_per_mol": 0.00}
{"conformer": "2", "shape": "C1-C2-O4-C5 -179°; C2-O4-C5-N6 -59°; O4-C5-N6-H17 58°; O4-C5-C9-C10 -176°; C5-C9-C10-C11 -77°; hydrogen bond N6-H···O3 2.23 Å", "energy_above_the_lowest_kj_per_mol": 0.56}
{"conformer": "3", "shape": "C1-C2-O4-C5 178°; C2-O4-C5-N6 -60°; O4-C5-N6-H17 -159°; O4-C5-C9-C10 -176°; C5-C9-C10-C11 -78°; hydrogen bond N6-H···O3 2.25 Å", "energy_above_the_lowest_kj_per_mol": 2.69}
{"conformer": "4", "shape": "C1-C2-O4-C5 179°; C2-O4-C5-N6 -60°; O4-C5-N6-H17 -159°; O4-C5-C9-C10 -58°; C5-C9-C10-C11 177°; hydrogen bond N6-H···O3 2.25 Å", "energy_above_the_lowest_kj_per_mol": 4.05}
{"conformer": "5", "shape": "C1-C2-O4-C5 -179°; C2-O4-C5-N6 56°; O4-C5-N6-H17 -64°; O4-C5-C9-C10 -171°; C5-C9-C10-C11 -78°; hydrogen bond N6-H···O3 2.24 Å", "energy_above_the_lowest_kj_per_mol": 4.93}

## FC1CCN(F)CC1

{"conformer": "1", "shape": "F1 on C2 axial; F6 on N5 equatorial", "energy_above_the_lowest_kj_per_mol": 0.00}
{"conformer": "2", "shape": "F1 on C2 equatorial; F6 on N5 equatorial", "energy_above_the_lowest_kj_per_mol": 3.28}
{"conformer": "3", "shape": "F1 on C2 equatorial; F6 on N5 axial", "energy_above_the_lowest_kj_per_mol": 5.68}
{"conformer": "4", "shape": "differs in other angles", "energy_above_the_lowest_kj_per_mol": 30.61}

17
FC1CCN(F)CC1 conformer 1, 0.00 kJ/mol
F -0.111 2.011 -0.670
C -0.369 0.718 -1.137
C -1.418 0.090 -0.244
C -0.865 -0.167 1.151
N 0.302 -1.027 1.012
F 0.785 -1.183 2.355
C 1.376 -0.317 0.329
C 0.925 -0.066 -1.104
H -0.737 0.826 -2.158
H -1.736 -0.853 -0.692
H -2.286 0.745 -0.181
H -1.594 -0.690 1.766
H -0.595 0.775 1.640
H 2.260 -0.948 0.351
H 1.598 0.628 0.836
H 0.766 -1.020 -1.610
H 1.699 0.478 -1.643

17
FC1CCN(F)CC1 conformer 2, 3.28 kJ/mol
F -0.841 -2.524 -0.257
C -0.149 -1.320 -0.325
C -1.038 -0.265 -0.947
C -0.334 1.085 -0.917
N -0.037 1.404 0.474
F 0.680 2.644 0.402
C 0.934 0.464 1.021
C 0.279 -0.910 1.067
H 0.727 -1.497 -0.954
H -1.281 -0.530 -1.974
H -1.967 -0.212 -0.378
H -0.977 1.868 -1.309
H 0.590 1.059 -1.507
H 1.838 0.447 0.400
H 1.201 0.803 2.018
H 0.978 -1.636 1.479
H -0.601 -0.879 1.709

17
FC1CCN(F)CC1 conformer 3, 5.68 kJ/mol
F 0.139 2.537 0.556
C -0.036 1.313 -0.082
C 1.267 0.549 -0.073
C 1.063 -0.828 -0.699
N -0.016 -1.614 -0.107
F 0.387 -1.793 1.265
C -1.258 -0.850 -0.020
C -1.115 0.526 0.625
H -0.340 1.538 -1.108
H 1.603 0.442 0.957
H 2.032 1.095 -0.625
H 0.789 -0.739 -1.753
H 1.968 -1.426 -0.645
H -1.980 -1.463 0.513
H -1.598 -0.761 -1.054
H -2.066 1.056 0.577
H -0.840 0.417 1.674

17
FC1CCN(F)CC1 conformer 4, 30.61 kJ/mol
F 2.413 0.327 -0.218
C 1.287 -0.497 -0.176
C 0.587 -0.292 1.159
C -0.897 -0.578 0.989
N -1.568 0.331 0.047
F -1.972 1.452 0.857
C -0.629 0.927 -0.913
C 0.368 -0.137 -1.337
H 1.654 -1.518 -0.282
H 0.729 0.745 1.465
H 1.020 -0.924 1.932
H -1.049 -1.585 0.596
H -1.444 -0.513 1.924
H -0.103 1.761 -0.443
H -1.203 1.312 -1.752
H 0.974 0.216 -2.169
H -0.165 -1.026 -1.677